## Enthalpies of isomers, computed (gas phase, 298.15 K)

### C14H16O2 (±1.1 kJ/mol)

isomer	relative enthalpy (kJ/mol)
CC(=O)[C@H]1C[C@H](c2ccccc2)CCC1=O	0
CC(=O)[C@H]1C[C@@H](c2ccccc2)CCC1=O	1

### C7H9ClO (±1.7 kJ/mol)

isomer	relative enthalpy (kJ/mol)
C=C/C=C/[C@H](C=O)CCl	0
C=C[C@H](C=O)/C=C/CCl	21
C=CO[C@H](C=C)/C=C\Cl	88
C#CC/C=C/OCCCl	138

### C13H18 (±2 kJ/mol)

isomer	relative enthalpy (kJ/mol)
C=C(C)c1ccc(C(C)(C)C)cc1	0
C=CCc1ccc(C(C)(C)C)cc1	18
C=CCCCCc1ccc(C)cc1	25
CC[C@H]1CC[C@@H]1c1ccc(C)cc1	28
CC(C)[C@H]1CC[C@@H]1c1ccccc1	29
CC(C)c1ccc(C2CCC2)cc1	38

### C11H18O2 (±1 kJ/mol)

isomer	relative enthalpy (kJ/mol)
O=C(O)[C@H]1CC[C@@H]2CCCC[C@H]2C1	0
O=C(O)[C@H]1CC[C@H]2CCCC[C@@H]2C1	2
O=C(O)[C@H]1CC[C@@H]2CCCC[C@@H]2C1	12
O=C(O)[C@H]1CC[C@H]2CCCC[C@H]2C1	35